## Enthalpies of isomers (computed, gas phase, 298.15 K)

### C9H6ClF3 (±2 kJ/mol)

isomer: relative enthalpy (kJ/mol)
FC(F)(F)/C=C/c1ccc(Cl)cc1: 0.0
FC(F)(F)c1ccc(/C=C/Cl)cc1: 6.1

### C10H16O4 (±1 kJ/mol)

CC(=O)O[C@H]1CC[C@H](CC(=O)O)CC1: 0.0
CC(=O)O[C@H]1CC[C@@H](CC(=O)O)CC1: 9.1

### C9H13ClOSi (±2 kJ/mol)

C[Si](C)(C)c1ccc(Cl)c(O)c1: 0.0
ClC[SiH2]OCCc1ccccc1: 25.7
CC[SiH2]OCc1ccc(Cl)cc1: 28.9